Proton affinities (calculated, isolated molecules, 298.15 K, ±0.5 kcal/mol)

N#CCC(=O)NO

ion formed	atom	proton affinity (kcal/mol)
N#CCC(=[OH+])NO	O	191.3
[NH+]#CCC(=O)NO	N	186.0

NC(=O)CC(=O)NO

ion formed	atom	proton affinity (kcal/mol)
NC(=[OH+])CC(=O)NO	O	214.2
NC(=O)CC(=[OH+])NO	O	214.2

NCCC(=O)NO

ion formed	atom	proton affinity (kcal/mol)
[NH3+]CCC(=O)NO	N	223.7

O=C(CB(O)O)NO

ion formed	atom	proton affinity (kcal/mol)
ONC(=[OH+])CB(O)O	O	210.2
O=C(CB(O)[OH2+])NO	O	181.9

O=C(CC(F)F)NO

ion formed	atom	proton affinity (kcal/mol)
ONC(=[OH+])CC(F)F	O	201.8

O=C(CC1CC1)NO

ion formed	atom	proton affinity (kcal/mol)
ONC(=[OH+])CC1CC1	O	209.3

O=C(CCCO)NO

ion formed	atom	proton affinity (kcal/mol)
OCCCC(=[OH+])NO	O	217.7

O=C(CF)NO

ion formed	atom	proton affinity (kcal/mol)
ONC(=[OH+])CF	O	198.2